Reaction enthalpies from bond strengths (computed, isolated molecules, 298.15 K, bond dissociation enthalpies in kJ/mol, ±3 kJ/mol):

CC(C)(C)c1cc2ccc(C(F)(F)F)cc2o1 + CCl -> Cc1cc2ccc(C(F)(F)F)cc2o1 + CC(C)(C)Cl: ΔH -20.6 kJ/mol
  broken: C-C in CC(C)(C)c1cc2ccc(C(F)(F)F)cc2o1 464.3, C-Cl in CCl 349.7
  formed: C-C in Cc1cc2ccc(C(F)(F)F)cc2o1 477.3, C-Cl in CC(C)(C)Cl 357.3